**Geometry (calculated, isolated molecules, Å, at the energy minimum)**

CCc1cnc(C(=O)N/C=N/C2CCCCC2)s1, C13H19N3OS:

37
CCc1cnc(C(=O)N/C=N/C2CCCCC2)s1
C -1.625 -6.988 -2.309
C -2.186 -6.405 -1.015
C -1.709 -5.014 -0.746
C -0.939 -4.572 0.296
N -0.629 -3.241 0.293
C -1.158 -2.664 -0.750
C -1.029 -1.219 -1.064
O -1.543 -0.730 -2.053
N -0.297 -0.533 -0.143
C -0.079 0.834 -0.223
N 0.615 1.423 0.656
C 0.776 2.859 0.501
C 0.187 3.566 1.717
C 0.404 5.073 1.641
C 1.884 5.408 1.487
C 2.476 4.700 0.273
C 2.257 3.193 0.354
S -2.060 -3.693 -1.788
H -0.536 -6.995 -2.287
H -1.939 -6.399 -3.170
H -1.973 -8.009 -2.453
H -1.891 -7.023 -0.166
H -3.277 -6.418 -1.049
H -0.578 -5.201 1.095
H 0.088 -1.045 0.637
H -0.555 1.304 -1.082
H 0.248 3.216 -0.398
H -0.875 3.329 1.794
H 0.672 3.162 2.611
H -0.006 5.553 2.530
H -0.145 5.475 0.784
H 2.419 5.087 2.385
H 2.022 6.487 1.402
H 3.541 4.918 0.185
H 1.999 5.086 -0.634
H 2.655 2.694 -0.531
H 2.784 2.783 1.220

Rotational constants (GHz): 1.610, 0.104, 0.103

COC(=O)NC(=O)NN(C)C, C5H11N3O3:

22
COC(=O)NC(=O)NN(C)C
C -2.520 3.142 -1.643
O -1.291 2.905 -0.945
C -1.039 1.613 -0.703
O -1.768 0.703 -1.028
N 0.151 1.495 -0.041
C 0.799 0.327 0.413
O 1.863 0.437 0.989
N 0.152 -0.826 0.152
N 0.643 -2.083 0.526
C 0.741 -2.217 1.976
C 1.900 -2.394 -0.147
H -2.502 2.656 -2.614
H -2.582 4.218 -1.753
H -3.359 2.765 -1.065
H 0.655 2.340 0.169
H -0.731 -0.796 -0.335
H 1.498 -1.560 2.411
H 0.994 -3.253 2.195
H -0.229 -1.997 2.415
H 2.152 -3.428 0.084
H 1.754 -2.305 -1.220
H 2.719 -1.743 0.167

Rotational constants (GHz): 2.809, 0.528, 0.489

C#Cc1cccc2ccc(C=O)cc12, C13H8O:

22
C#Cc1cccc2ccc(C=O)cc12
C 1.465 1.558 -3.125
C 1.474 1.109 -2.004
C 1.479 0.578 -0.677
C 2.655 0.531 0.043
C 2.675 0.011 1.350
C 1.524 -0.459 1.930
C 0.299 -0.427 1.224
C -0.903 -0.910 1.808
C -2.081 -0.878 1.118
C -2.109 -0.357 -0.198
C -3.374 -0.316 -0.958
O -4.437 -0.706 -0.533
C -0.963 0.117 -0.789
C 0.269 0.095 -0.094
H 1.470 1.954 -4.111
H 3.564 0.899 -0.408
H 3.608 -0.016 1.895
H 1.537 -0.859 2.935
H -0.864 -1.305 2.815
H -3.003 -1.242 1.549
H -3.290 0.108 -1.975
H -0.994 0.514 -1.796

Rotational constants (GHz): 1.153, 0.540, 0.368

CO[C@H]1C[C@H](CN)OC1=O, C6H11NO3:

21
CO[C@H]1C[C@H](CN)OC1=O
C 2.239 -1.732 -1.509
O 1.532 -1.651 -0.281
C 0.568 -0.632 -0.263
C -0.374 -0.816 0.910
C -0.628 0.602 1.423
C -1.902 1.240 0.908
N -1.894 1.261 -0.551
O 0.491 1.390 0.962
C 1.181 0.746 -0.009
O 2.130 1.237 -0.549
H 1.544 -1.891 -2.338
H 2.821 -0.830 -1.692
H 2.901 -2.589 -1.426
H 0.026 -0.584 -1.212
H 0.143 -1.408 1.664
H -1.297 -1.317 0.633
H -0.610 0.654 2.510
H -2.742 0.633 1.248
H -2.004 2.231 1.360
H -1.305 2.015 -0.879
H -2.821 1.441 -0.909

Rotational constants (GHz): 2.328, 0.959, 0.860

CO[C@H]1C[C@@H](CN)OC1=O, C6H11NO3:

21
CO[C@H]1C[C@@H](CN)OC1=O
C 2.697 -0.321 -2.005
O 2.002 0.275 -0.920
C 0.967 -0.518 -0.425
C 0.456 -0.008 0.907
C -0.981 -0.510 0.920
C -1.974 0.356 1.664
N -1.970 1.707 1.123
O -1.383 -0.537 -0.473
C -0.299 -0.493 -1.284
O -0.387 -0.442 -2.476
H 3.504 0.357 -2.263
H 2.042 -0.462 -2.863
H 3.118 -1.285 -1.703
H 1.283 -1.569 -0.351
H 1.030 -0.368 1.756
H 0.462 1.081 0.891
H -1.041 -1.534 1.294
H -1.664 0.394 2.710
H -2.951 -0.136 1.625
H -2.359 1.701 0.189
H -2.551 2.314 1.684

Rotational constants (GHz): 2.591, 0.869, 0.762

N#CCOC(=O)OCBr, C4H4BrNO3:

13
N#CCOC(=O)OCBr
N 3.561 0.558 0.069
C 2.646 0.195 0.675
C 1.498 -0.287 1.451
O 0.533 -0.913 0.611
C -0.246 -0.048 -0.051
O -0.209 1.144 0.037
O -1.065 -0.771 -0.826
C -2.027 -0.019 -1.521
Br -3.567 0.350 -0.406
H 1.825 -1.055 2.144
H 1.053 0.545 1.992
H -2.369 -0.636 -2.339
H -1.632 0.938 -1.837

Rotational constants (GHz): 4.214, 0.414, 0.412